Conformers (calculated, isolated molecules, atoms numbered as in the SMILES, hydrogens last, from a machine-learned potential, ±0.1 kcal/mol)

**C1CC[C@@H]2CCN[C@H]2COC1**

conformer: shape; ΔE (kcal/mol)
1: differs in other angles; 0.00
2: differs in other angles; 1.43
3: differs in other angles; 1.88

**C#CC[C@@H]1CC[C@@H](CF)C1**

conformer: shape | ΔE (kcal/mol)
1: C2-C3-C4-C5 62°; C6-C7-C8-F9 60° | 0.00
2: C2-C3-C4-C5 -179°; C6-C7-C8-F9 -61° | 0.24
3: C2-C3-C4-C5 -62°; C6-C7-C8-F9 -61° | 0.35
4: C2-C3-C4-C5 58°; C6-C7-C8-F9 175° | 0.48
5: C2-C3-C4-C5 -180°; C6-C7-C8-F9 54° | 1.41

**C#CC[C@@H]1CC[C@H](CF)C1**

1: C2-C3-C4-C5 -180°; C6-C7-C8-F9 -56° | 0.00
2: C2-C3-C4-C5 59°; C6-C7-C8-F9 180° | 0.16
3: C2-C3-C4-C5 -62°; C6-C7-C8-F9 -179° | 0.21

**C=CCS/C=C\OC**

1: C1-C2-C3-S4 118°; C2-C3-S4-C5 -64°; C3-S4-C5-C6 -162°; C5-C6-O7-C8 167° | 0.00
2: C1-C2-C3-S4 114°; C2-C3-S4-C5 -59°; C3-S4-C5-C6 -48°; C5-C6-O7-C8 -170° | 0.01
3: C1-C2-C3-S4 -117°; C2-C3-S4-C5 63°; C3-S4-C5-C6 158°; C5-C6-O7-C8 -176° | 0.04
4: C1-C2-C3-S4 -3°; C2-C3-S4-C5 -71°; C3-S4-C5-C6 -172°; C5-C6-O7-C8 162° | 1.28

18
C=CCS/C=C\OC conformer 1, 0.00 kcal/mol
C 1.110 2.559 -1.922
C 1.709 2.105 -0.822
C 1.042 2.029 0.508
S 0.915 0.327 1.133
C -0.124 -0.347 -0.099
C -0.806 -1.481 0.072
O -0.730 -2.189 1.227
C -1.729 -3.185 1.356
H 0.091 2.921 -1.894
H 1.624 2.589 -2.872
H 2.727 1.736 -0.869
H 0.050 2.479 0.479
H 1.628 2.542 1.271
H -0.157 0.154 -1.056
H -1.416 -1.902 -0.719
H -1.537 -3.699 2.292
H -1.674 -3.900 0.532
H -2.723 -2.739 1.384

18
C=CCS/C=C\OC conformer 2, 0.01 kcal/mol
C -1.954 -0.549 -0.993
C -1.307 -1.670 -0.677
C 0.172 -1.811 -0.773
S 0.949 -2.029 0.861
C 0.469 -0.580 1.717
C 0.548 0.674 1.262
O 1.006 0.986 0.026
C 1.222 2.375 -0.170
H -1.415 0.317 -1.355
H -3.027 -0.471 -0.898
H -1.852 -2.525 -0.295
H 0.620 -0.958 -1.276
H 0.452 -2.724 -1.299
H 0.067 -0.724 2.708
H 0.207 1.507 1.868
H 1.512 2.503 -1.208
H 0.310 2.941 0.025
H 2.021 2.737 0.478

18
C=CCS/C=C\OC conformer 3, 0.04 kcal/mol
C 0.478 -0.423 3.319
C -0.595 0.152 2.777
C -1.459 -0.511 1.759
S -1.453 0.356 0.161
C 0.233 0.165 -0.258
C 0.676 0.239 -1.515
O -0.166 0.441 -2.558
C 0.464 0.401 -3.826
H 0.765 -1.432 3.051
H 1.088 0.093 4.046
H -0.865 1.166 3.048
H -2.506 -0.491 2.061
H -1.165 -1.549 1.608
H 0.942 0.046 0.548
H 1.732 0.163 -1.747
H -0.316 0.557 -4.564
H 0.937 -0.567 -3.998
H 1.210 1.193 -3.914

18
C=CCS/C=C\OC conformer 4, 1.28 kcal/mol
C -0.767 -2.788 0.860
C -1.875 -2.312 0.297
C -1.950 -1.229 -0.740
S -0.396 -0.444 -1.207
C -0.092 0.461 0.259
C 0.900 1.347 0.362
O 1.758 1.565 -0.668
C 2.478 2.781 -0.569
H 0.208 -2.401 0.596
H -0.818 -3.580 1.591
H -2.836 -2.724 0.586
H -2.650 -0.454 -0.425
H -2.345 -1.639 -1.671
H -0.715 0.256 1.117
H 1.086 1.896 1.277
H 3.201 2.784 -1.378
H 1.810 3.637 -0.673
H 3.003 2.844 0.386

**O=C(Nc1cnon1)[C@@H]1CCC[C@@H]1OCC1CC1**

1: O1-C2-N3-C4 0°; C2-N3-C4-C5 2°; O1-C2-C9-C10 -93°; C12-C13-O14-C15 82°; C13-O14-C15-C16 168°; hydrogen bond N3-H···O14 1.86 Å | 0.00
2: O1-C2-N3-C4 4°; C2-N3-C4-C5 -9°; O1-C2-C9-C10 -17°; C12-C13-O14-C15 71°; C13-O14-C15-C16 180°; hydrogen bond N3-H···O14 1.89 Å | 1.64
3: O1-C2-N3-C4 -1°; C2-N3-C4-C5 4°; O1-C2-C9-C10 -99°; C12-C13-O14-C15 101°; C13-O14-C15-C16 -70°; hydrogen bond N3-H···O14 1.89 Å | 2.06
4: O1-C2-N3-C4 6°; C2-N3-C4-C5 -13°; O1-C2-C9-C10 -27°; C12-C13-O14-C15 93°; C13-O14-C15-C16 86° | 2.54
5: O1-C2-N3-C4 3°; C2-N3-C4-C5 -7°; O1-C2-C9-C10 -16°; C12-C13-O14-C15 83°; C13-O14-C15-C16 81°; hydrogen bond N3-H···O14 1.90 Å | 2.97

**O=C(Nc1cnon1)[C@@H]1CCC[C@H]1OCC1CC1**

1: O1-C2-N3-C4 2°; C2-N3-C4-C5 -5°; O1-C2-C9-C10 -7°; C12-C13-O14-C15 -72°; C13-O14-C15-C16 -171°; hydrogen bond N3-H···O14 2.03 Å | 0.00
2: O1-C2-N3-C4 1°; C2-N3-C4-C5 -5°; O1-C2-C9-C10 -11°; C12-C13-O14-C15 -73°; C13-O14-C15-C16 -175°; hydrogen bond N3-H···O14 2.02 Å | 0.37
3: O1-C2-N3-C4 1°; C2-N3-C4-C5 -4°; O1-C2-C9-C10 -13°; C12-C13-O14-C15 -76°; C13-O14-C15-C16 87°; hydrogen bond N3-H···O14 1.97 Å | 1.93
4: O1-C2-N3-C4 -2°; C2-N3-C4-C5 2°; O1-C2-C9-C10 -28°; C12-C13-O14-C15 65°; C13-O14-C15-C16 -178°; hydrogen bond N3-H···O14 1.94 Å | 3.16